# Geometry and vibrations (calculated, isolated molecules, Å, at the energy minimum)

## CC(=O)N[C@H]1S[C@@H](Br)[C@]2(C)SCCC[C@H]12, C10H16BrNOS2

Vibrational wavenumbers, cm⁻¹: 11, 34, 36, 67, 78, 116, 162, 183, 204, 226, 237, 245, 261, 270, 291, 326, 364, 402, 446, 468, 482, 504, 536, 592, 600, 635, 679, 699, 716, 765, 782, 806, 840, 889, 936, 955, 982, 985, 1017, 1027, 1060, 1080, 1103, 1125, 1133, 1141, 1162, 1182, 1198, 1213, 1232, 1263, 1275, 1286, 1312, 1327, 1351, 1372, 1383, 1396, 1410, 1414, 1480, 1485, 1489, 1494, 1496, 1500, 1508, 1536, 1738, 3040, 3044, 3046, 3052, 3060, 3069, 3086, 3100, 3117, 3121, 3123, 3144, 3147, 3149, 3151, 3630
Zero-point energy: 158.8 kcal/mol
Entropy at 298.15 K (vibrations below 60 cm^-1 counted as 60): 543.7 J/(mol K)
Rotational constants (GHz): 0.420, 0.373, 0.238

31
CC(=O)N[C@H]1S[C@@H](Br)[C@]2(C)SCCC[C@H]12
C -3.83 1.46 1.31
C -2.39 1.03 1.44
O -1.65 1.49 2.30
N -1.97 0.10 0.54
C -0.63 -0.42 0.59
S -0.61 -2.24 0.39
C 0.05 -2.14 -1.26
Br -1.45 -1.93 -2.58
C 1.00 -0.93 -1.29
C 1.38 -0.49 -2.70
S 2.58 -1.44 -0.50
C 2.39 -0.80 1.18
C 2.13 0.71 1.21
C 1.25 1.23 0.06
C 0.29 0.18 -0.50
H -4.36 0.94 0.52
H -3.86 2.53 1.12
H -4.33 1.28 2.26
H -2.60 -0.25 -0.16
H -0.26 -0.19 1.58
H 0.52 -3.07 -1.54
H 2.08 0.34 -2.64
H 1.88 -1.31 -3.23
H 0.51 -0.20 -3.27
H 3.33 -1.04 1.67
H 1.61 -1.36 1.68
H 1.66 0.95 2.17
H 3.08 1.24 1.19
H 1.88 1.57 -0.75
H 0.68 2.08 0.41
H -0.37 0.67 -1.22

## CC(=O)N[C@H]1S[C@@H](Cl)[C@H](SCn2cncc2C)[C@H]1C#N, C12H15ClN4OS2

Vibrational wavenumbers, cm⁻¹: 22, 44, 48, 52, 56, 72, 84, 98, 106, 127, 140, 149, 178, 181, 224, 250, 260, 267, 273, 320, 352, 367, 383, 399, 415, 437, 461, 510, 554, 600, 629, 643, 661, 663, 676, 704, 728, 748, 781, 808, 824, 841, 847, 912, 930, 944, 978, 1012, 1013, 1033, 1062, 1071, 1089, 1096, 1130, 1150, 1158, 1180, 1210, 1233, 1240, 1262, 1264, 1274, 1292, 1307, 1315, 1338, 1354, 1376, 1389, 1409, 1417, 1429, 1482, 1484, 1485, 1494, 1498, 1530, 1544, 1618, 1761, 2298, 3039, 3055, 3061, 3084, 3092, 3109, 3116, 3128, 3137, 3147, 3151, 3156, 3248, 3255, 3577
Zero-point energy: 167.8 kcal/mol
Entropy at 298.15 K (vibrations below 60 cm^-1 counted as 60): 632.1 J/(mol K)
Rotational constants (GHz): 0.321, 0.285, 0.210

35
CC(=O)N[C@H]1S[C@@H](Cl)[C@H](SCn2cncc2C)[C@H]1C#N
C -2.54 1.52 2.31
C -1.54 2.36 1.57
O -1.74 3.51 1.24
N -0.36 1.72 1.28
C 0.64 2.36 0.48
S 2.32 2.30 1.21
C 2.89 0.96 0.11
Cl 3.73 -0.33 1.02
C 1.65 0.44 -0.59
S 1.95 -0.67 -1.98
C 1.60 -2.28 -1.16
N 0.42 -2.26 -0.34
C 0.44 -2.06 1.02
N -0.74 -1.74 1.49
C -1.57 -1.73 0.38
C -0.88 -2.04 -0.76
C -1.31 -2.17 -2.17
C 0.82 1.69 -0.90
C -0.46 1.39 -1.53
N -1.48 1.15 -2.02
H -2.93 2.10 3.15
H -2.13 0.58 2.67
H -3.37 1.31 1.63
H -0.24 0.76 1.58
H 0.34 3.40 0.38
H 3.63 1.34 -0.59
H 1.08 -0.14 0.14
H 2.44 -2.57 -0.55
H 1.48 -2.98 -1.99
H 1.35 -2.15 1.59
H -2.62 -1.51 0.47
H -0.76 -1.49 -2.82
H -1.17 -3.19 -2.53
H -2.36 -1.92 -2.25
H 1.39 2.36 -1.55

## CC(=O)N[C@H]1S[C@H]1CO[C@@H]1CC[C@@H]2N[C@H]3CCCC[C@H]3[C@@H](F)[C@H]12, C17H27FN2O2S

Vibrational wavenumbers, cm⁻¹: 8, 29, 44, 70, 77, 85, 92, 104, 124, 135, 144, 176, 193, 197, 215, 233, 248, 266, 297, 318, 323, 362, 389, 403, 418, 444, 449, 468, 476, 510, 539, 570, 609, 612, 634, 659, 662, 703, 714, 732, 756, 791, 826, 835, 845, 860, 876, 892, 905, 922, 928, 955, 962, 971, 995, 1008, 1015, 1022, 1028, 1035, 1042, 1048, 1063, 1068, 1075, 1079, 1095, 1102, 1115, 1119, 1161, 1164, 1172, 1190, 1198, 1209, 1230, 1246, 1258, 1264, 1272, 1277, 1280, 1284, 1297, 1314, 1318, 1330, 1338, 1348, 1352, 1365, 1366, 1371, 1373, 1375, 1386, 1393, 1398, 1405, 1408, 1415, 1421, 1436, 1439, 1476, 1477, 1485, 1488, 1493, 1497, 1500, 1504, 1511, 1516, 1553, 1750, 2977, 2982, 2995, 3013, 3019, 3021, 3023, 3028, 3030, 3052, 3053, 3054, 3059, 3061, 3065, 3079, 3081, 3086, 3100, 3103, 3115, 3130, 3137, 3170, 3206, 3466, 3518
Zero-point energy: 272.9 kcal/mol
Entropy at 298.15 K (vibrations below 60 cm^-1 counted as 60): 640.4 J/(mol K)
Rotational constants (GHz): 0.322, 0.199, 0.167

50
CC(=O)N[C@H]1S[C@H]1CO[C@@H]1CC[C@@H]2N[C@H]3CCCC[C@H]3[C@@H](F)[C@H]12
C -2.81 2.21 0.65
C -3.42 0.93 1.16
O -4.62 0.81 1.37
N -2.53 -0.09 1.39
C -3.03 -1.35 1.76
S -2.72 -2.85 0.71
C -2.19 -2.39 2.40
C -0.73 -2.20 2.70
O -0.12 -1.49 1.65
C 1.29 -1.44 1.68
C 1.79 -0.36 2.64
C 1.43 0.94 1.90
C 1.45 0.60 0.40
N 0.15 0.91 -0.21
C -0.16 0.38 -1.55
C -0.33 1.49 -2.59
C 1.00 2.08 -3.04
C 1.88 0.99 -3.64
C 2.15 -0.11 -2.61
C 0.86 -0.67 -2.03
C 1.09 -1.62 -0.87
F 1.93 -2.66 -1.26
C 1.73 -0.92 0.32
H -3.54 3.01 0.79
H -2.60 2.11 -0.41
H -1.89 2.45 1.17
H -1.57 0.01 1.08
H -4.05 -1.28 2.08
H -2.69 -2.97 3.17
H -0.25 -3.17 2.83
H -0.64 -1.65 3.65
H 1.69 -2.44 1.90
H 2.87 -0.46 2.75
H 1.34 -0.43 3.63
H 0.42 1.25 2.18
H 2.11 1.75 2.15
H 2.26 1.15 -0.09
H 0.03 1.92 -0.22
H -1.12 -0.15 -1.47
H -0.84 1.07 -3.46
H -0.98 2.26 -2.18
H 1.52 2.53 -2.19
H 0.83 2.88 -3.76
H 1.37 0.56 -4.51
H 2.82 1.40 -4.00
H 2.79 0.31 -1.83
H 2.72 -0.92 -3.06
H 0.36 -1.24 -2.82
H 0.14 -2.07 -0.57
H 2.81 -1.06 0.24

## CC(=O)N[C@H]1S[C@]2([Si](C)(C)C)O[C@@H]2[C@H]1C(=O)CB(O)O, C11H20BNO5SSi

Vibrational wavenumbers, cm⁻¹: 17, 19, 32, 40, 62, 79, 90, 99, 108, 122, 131, 141, 148, 148, 157, 165, 183, 192, 200, 212, 244, 253, 266, 291, 346, 360, 382, 414, 428, 439, 469, 516, 534, 554, 578, 594, 607, 629, 636, 658, 684, 700, 708, 713, 719, 754, 768, 780, 797, 831, 840, 858, 871, 871, 891, 930, 942, 987, 999, 1020, 1023, 1064, 1066, 1080, 1090, 1105, 1143, 1192, 1211, 1221, 1274, 1279, 1290, 1292, 1298, 1313, 1345, 1362, 1375, 1410, 1424, 1427, 1451, 1455, 1460, 1461, 1467, 1469, 1474, 1478, 1495, 1551, 1726, 1749, 3028, 3029, 3031, 3044, 3054, 3100, 3111, 3111, 3113, 3117, 3117, 3122, 3131, 3144, 3145, 3152, 3170, 3603, 3751, 3842
Zero-point energy: 196.8 kcal/mol
Entropy at 298.15 K (vibrations below 60 cm^-1 counted as 60): 687.8 J/(mol K)
Rotational constants (GHz): 0.569, 0.179, 0.163

40
CC(=O)N[C@H]1S[C@]2([Si](C)(C)C)O[C@@H]2[C@H]1C(=O)CB(O)O
C 3.91 -1.34 -1.51
C 3.32 -0.25 -0.66
O 4.00 0.64 -0.16
N 1.97 -0.34 -0.48
C 1.15 0.72 0.07
S 0.00 1.32 -1.24
C -1.47 1.14 -0.27
Si -3.12 0.91 -1.16
C -3.39 2.40 -2.23
C -2.99 -0.65 -2.17
C -4.43 0.77 0.16
O -1.48 1.96 0.93
C -1.16 0.58 1.05
C 0.29 0.28 1.30
C 0.48 -1.21 1.57
O -0.10 -2.02 0.88
C 1.44 -1.60 2.66
B 2.88 -1.03 2.32
O 3.08 0.30 2.45
O 3.82 -1.91 1.85
H 3.73 -1.12 -2.56
H 3.45 -2.31 -1.28
H 4.98 -1.39 -1.34
H 1.48 -1.09 -0.95
H 1.82 1.52 0.35
H -2.59 2.51 -2.97
H -4.34 2.33 -2.78
H -3.42 3.31 -1.63
H -2.23 -0.55 -2.95
H -3.94 -0.87 -2.66
H -2.73 -1.50 -1.54
H -4.37 1.62 0.84
H -4.31 -0.15 0.74
H -5.42 0.76 -0.29
H -1.89 -0.02 1.58
H 0.64 0.86 2.16
H 1.11 -1.11 3.58
H 1.42 -2.68 2.78
H 3.77 0.66 1.88
H 4.66 -1.48 1.66

## CC(=O)N[C@H]1S[C@H]2CCN(C(=O)CC(N)=O)C[C@@H]2[C@H]1OC(F)(F)F, C13H18F3N3O4S

Vibrational wavenumbers, cm⁻¹: 16, 17, 28, 36, 40, 47, 50, 53, 66, 79, 108, 136, 151, 176, 180, 202, 205, 238, 245, 272, 323, 339, 350, 369, 395, 409, 424, 436, 454, 459, 479, 488, 504, 514, 551, 578, 599, 613, 620, 630, 647, 652, 663, 716, 728, 786, 792, 805, 862, 885, 902, 930, 943, 963, 975, 983, 992, 1019, 1028, 1060, 1079, 1097, 1099, 1125, 1137, 1158, 1176, 1178, 1183, 1200, 1209, 1234, 1244, 1259, 1271, 1278, 1288, 1298, 1314, 1322, 1332, 1352, 1360, 1379, 1392, 1400, 1407, 1408, 1411, 1447, 1462, 1475, 1477, 1490, 1494, 1498, 1509, 1540, 1632, 1731, 1754, 1760, 3013, 3024, 3033, 3050, 3054, 3062, 3063, 3079, 3105, 3123, 3129, 3131, 3139, 3156, 3166, 3606, 3634, 3747
Zero-point energy: 205.0 kcal/mol
Entropy at 298.15 K (vibrations below 60 cm^-1 counted as 60): 692.2 J/(mol K)
Rotational constants (GHz): 0.285, 0.182, 0.158

42
CC(=O)N[C@H]1S[C@H]2CCN(C(=O)CC(N)=O)C[C@@H]2[C@H]1OC(F)(F)F
C 4.35 1.29 0.22
C 3.45 1.10 -0.97
O 3.51 1.79 -1.97
N 2.57 0.06 -0.86
C 1.62 -0.23 -1.90
S 1.32 -2.03 -2.04
C -0.38 -1.92 -1.37
C -0.81 -3.03 -0.43
C -2.21 -2.70 0.08
N -2.26 -1.37 0.69
C -2.25 -1.29 2.06
O -2.37 -2.27 2.77
C -2.16 0.10 2.67
C -0.77 0.71 2.54
N -0.72 2.06 2.64
O 0.23 0.03 2.35
C -1.84 -0.30 -0.19
C -0.43 -0.59 -0.66
C 0.24 0.38 -1.61
O 0.38 1.67 -0.99
C -0.13 2.69 -1.68
F 0.13 3.81 -1.02
F 0.36 2.79 -2.91
F -1.47 2.60 -1.81
H 3.88 0.99 1.15
H 5.25 0.68 0.08
H 4.65 2.33 0.27
H 2.50 -0.44 0.01
H 2.03 0.16 -2.82
H -1.07 -1.90 -2.23
H -0.11 -3.09 0.41
H -0.82 -4.00 -0.93
H -2.92 -2.71 -0.75
H -2.54 -3.42 0.83
H -2.36 -0.03 3.73
H -2.91 0.77 2.25
H 0.17 2.51 2.59
H -1.54 2.60 2.82
H -1.90 0.66 0.31
H -2.53 -0.25 -1.05
H 0.19 -0.65 0.24
H -0.33 0.47 -2.54